Conformers of Cc1ncn(CCO)c1CCO (computed, isolated molecules, atoms numbered as in the SMILES, hydrogens last, ±0.1 kcal/mol)

| conformer | shape | energy above the lowest (kcal/mol) |
| --- | --- | --- |
| 1 | C4-N5-C6-C7 61°; N5-C6-C7-O8 51°; C6-C7-O8-H21 -69°; N5-C9-C10-C11 85°; C9-C10-C11-O12 -75°; hydrogen bond O12-H···O8 1.90 Å | 0.00 |
| 2 | C4-N5-C6-C7 -93°; N5-C6-C7-O8 62°; C6-C7-O8-H21 -62°; N5-C9-C10-C11 87°; C9-C10-C11-O12 -67° | 1.45 |
| 3 | C4-N5-C6-C7 -96°; N5-C6-C7-O8 64°; C6-C7-O8-H21 -67°; N5-C9-C10-C11 -115°; C9-C10-C11-O12 55° | 2.07 |
| 4 | C4-N5-C6-C7 -73°; N5-C6-C7-O8 -75°; C6-C7-O8-H21 60°; N5-C9-C10-C11 -69°; C9-C10-C11-O12 -29°; hydrogen bond O8-H···O12 1.96 Å | 2.49 |
| 5 | C4-N5-C6-C7 -74°; N5-C6-C7-O8 70°; C6-C7-O8-H21 -167°; N5-C9-C10-C11 -78°; C9-C10-C11-O12 -56° | 2.79 |